Bond dissociation enthalpy by substituent, computed (isolated molecules, 298.15 K, ±3 kJ/mol)

{"substituent": "hydroxymethyl", "molecule": "CC(=O)OCNS(=O)(=O)c1cccc(CO)c1", "product": "CC(=O)O[CH]NS(=O)(=O)c1cccc(CO)c1 + [H]", "bond_dissociation_enthalpy_kj_per_mol": 414}
{"substituent": "nitro", "molecule": "CC(=O)OCNS(=O)(=O)c1cccc([N+](=O)[O-])c1", "product": "CC(=O)O[CH]NS(=O)(=O)c1cccc([N+](=O)[O-])c1 + [H]", "bond_dissociation_enthalpy_kj_per_mol": 415}
{"substituent": "carboxy", "molecule": "CC(=O)OCNS(=O)(=O)c1cccc(C(=O)O)c1", "product": "CC(=O)O[CH]NS(=O)(=O)c1cccc(C(=O)O)c1 + [H]", "bond_dissociation_enthalpy_kj_per_mol": 417}
{"substituent": "ethyl", "molecule": "CCc1cccc(S(=O)(=O)NCOC(C)=O)c1", "product": "CCc1cccc(S(=O)(=O)N[CH]OC(C)=O)c1 + [H]", "bond_dissociation_enthalpy_kj_per_mol": 419}
{"substituent": "aminomethyl", "molecule": "CC(=O)OCNS(=O)(=O)c1cccc(CN)c1", "product": "CC(=O)O[CH]NS(=O)(=O)c1cccc(CN)c1 + [H]", "bond_dissociation_enthalpy_kj_per_mol": 420}
{"substituent": "carbamoyl", "molecule": "CC(=O)OCNS(=O)(=O)c1cccc(C(N)=O)c1", "product": "CC(=O)O[CH]NS(=O)(=O)c1cccc(C(N)=O)c1 + [H]", "bond_dissociation_enthalpy_kj_per_mol": 420}
{"substituent": "chloro", "molecule": "CC(=O)OCNS(=O)(=O)c1cccc(Cl)c1", "product": "CC(=O)O[CH]NS(=O)(=O)c1cccc(Cl)c1 + [H]", "bond_dissociation_enthalpy_kj_per_mol": 420}
{"substituent": "H", "molecule": "CC(=O)OCNS(=O)(=O)c1ccccc1", "product": "CC(=O)O[CH]NS(=O)(=O)c1ccccc1 + [H]", "bond_dissociation_enthalpy_kj_per_mol": 422}